## Heats of reaction, calculated (gas phase, 298.15 K, ±1.8 to 4 kJ/mol)

reaction	type	reaction enthalpy (kJ/mol)
O=[N+]([O-])CSCOc1ccccc1 + ClCl (chlorine) → O=[N+]([O-])CSCOc1ccccc1Cl + Cl (hydrogen chloride)	chlorination of the aromatic ring	-116
O=[N+]([O-])CSCOc1ccccc1 + ClCl (chlorine) → O=[N+]([O-])CSC(Cl)Oc1ccccc1 + Cl (hydrogen chloride)	chlorination of a saturated carbon	-119
O=[N+]([O-])CSCOc1ccccc1 + 3 [H][H] (hydrogen) → NCSCOc1ccccc1 + 2 O (water)	reduction of the nitro group with hydrogen	-450
O=[N+]([O-])CSCOc1ccccc1 + O[N+](=O)[O-] (nitric acid) → O=[N+]([O-])CSCOc1cccc([N+](=O)[O-])c1 + O (water)	nitration of the aromatic ring with nitric acid	-126
COC(=O)c1ncncn1 + ClCl (chlorine) → O=C(OCCl)c1ncncn1 + Cl (hydrogen chloride)	chlorination of a saturated carbon	-108
COC(=O)c1ncncn1 + O (water) → CO (methanol) + O=C(O)c1ncncn1	hydrolysis of the C(=O)-O bond	16
COC(=O)c1ncncn1 + ClCl (chlorine) → COC(=O)c1ncnc(Cl)n1 + Cl (hydrogen chloride)	chlorination of the aromatic ring	-123
COC(=O)c1ncncn1 + C (methane) → COC=O (methyl formate) + Cc1ncncn1	exchange of groups with methane	-8
C#CCC(C)N + ClCl (chlorine) → C#CCC(N)CCl + Cl (hydrogen chloride)	chlorination of a saturated carbon	-119
C#CCC(C)N + C (methane) → C#CCC (ethylacetylene) + CCN (ethylamine)	exchange of groups with methane	29
C#CCC(C)N + C (methane) → C#CCCN + CC (ethane)	exchange of groups with methane	26
C#CCC(C)N + [H][H] (hydrogen) → C=CCC(C)N	hydrogenation of the C#C bond to C=C	-164